## Calculated enthalpies of homolysis (isolated molecules, 298.15 K, ±0.02 eV)

### CCOC1CCSC1

bond: radicals formed; enthalpy of homolysis (eV)
C-O: CC[O] + [CH]1CCSC1; 3.717
C-O: [CH2]C + [O]C1CCSC1; 3.763
C-C: [CH3] + [CH2]OC1CCSC1; 3.767
C-H: CCOC1[CH]SCC1 + [H]; 3.905
C-H: CCOC1C[CH]SC1 + [H]; 3.987
C-H: C[CH]OC1CCSC1 + [H]; 4.092
C-H: CCO[C]1CCSC1 + [H]; 4.155
C-H: CCOC1[CH]CSC1 + [H]; 4.348
C-H: [CH2]COC1CCSC1 + [H]; 4.453

### COC(=O)CCc1cccc(F)c1

C-C: [CH2]C(=O)OC + [CH2]c1cccc(F)c1; 3.229
C-O: [CH3] + [O]C(=O)CCc1cccc(F)c1; 3.825
C-H: COC(=O)C[CH]c1cccc(F)c1 + [H]; 3.871
C-H: COC(=O)[CH]Cc1cccc(F)c1 + [H]; 4.094
C-C: CO[C]=O + [CH2]Cc1cccc(F)c1; 4.103
C-H: [CH2]OC(=O)CCc1cccc(F)c1 + [H]; 4.318
C-O: C[O] + O=[C]CCc1cccc(F)c1; 4.364
C-C: [CH2]CC(=O)OC + Fc1c[c]ccc1; 4.491
C-H: COC(=O)CCc1c[c]cc(F)c1 + [H]; 4.893
C-H: COC(=O)CCc1[c]ccc(F)c1 + [H]; 4.914
C-H: COC(=O)CCc1[c]c(F)ccc1 + [H]; 4.983
C-H: COC(=O)CCc1cc[c]c(F)c1 + [H]; 5.002
C-F: COC(=O)CCc1c[c]ccc1 + [F]; 5.488

### C=CCSC=CC

C-S: [CH2]C=C + CC=C[S]; 2.268
C-H: C=C[CH]SC=CC + [H]; 3.562
C-H: [CH2]C=CSCC=C + [H]; 3.659
C-S: C=CC[S] + [CH]=CC; 3.775
C-C: [CH]=C + [CH2]SC=CC; 4.070
C-C: [CH]=CSCC=C + [CH3]; 4.414
C-H: C=CCS[C]=CC + [H]; 4.489
C-H: C=[C]CSC=CC + [H]; 4.659
C-H: C=CCSC=[C]C + [H]; 4.666
C-H: [CH]=CCSC=CC + [H]; 4.850

### C#Cc1cc(CN)cc(C(F)(F)F)n1

C-N: C#Cc1cc([CH2])cc(C(F)(F)F)n1 + [NH2]; 3.236
C-H: C#Cc1cc([CH]N)cc(C(F)(F)F)n1 + [H]; 3.402
C-C: C#Cc1c[c]cc(C(F)(F)F)n1 + [CH2]N; 4.200
N-H: C#Cc1cc(C[NH])cc(C(F)(F)F)n1 + [H]; 4.347
C-C: C#Cc1cc(CN)c[c]n1 + F[C](F)F; 4.520
C-H: C#Cc1[c]c(CN)cc(C(F)(F)F)n1 + [H]; 4.960
C-H: C#Cc1cc(CN)[c]c(C(F)(F)F)n1 + [H]; 4.971
C-F: C#Cc1cc(CN)cc([C](F)F)n1 + [F]; 5.164
C-C: [C]#C + NCc1c[c]nc(C(F)(F)F)c1; 5.790
C-H: [C]#Cc1cc(CN)cc(C(F)(F)F)n1 + [H]; 5.804

### CC(=O)c1ccc2ccc(O)nc2c1

C-C: [CH3] + O=[C]c1ccc2ccc(O)nc2c1; 3.703
C-H: [CH2]C(=O)c1ccc2ccc(O)nc2c1 + [H]; 4.191
O-H: CC(=O)c1ccc2ccc([O])nc2c1 + [H]; 4.232
C-C: C[C]=O + Oc1ccc2cc[c]cc2n1; 4.252
C-H: CC(=O)c1c[c]c2ccc(O)nc2c1 + [H]; 4.893
C-H: CC(=O)c1ccc2[c]cc(O)nc2c1 + [H]; 4.910
C-H: CC(=O)c1[c]cc2ccc(O)nc2c1 + [H]; 4.919
C-H: CC(=O)c1[c]c2nc(O)ccc2cc1 + [H]; 4.941
C-H: CC(=O)c1ccc2c[c]c(O)nc2c1 + [H]; 4.980
C-O: CC(=O)c1ccc2cc[c]nc2c1 + [OH]; 4.995

### C=CCC(c1ccccc1)c1ccco1

C-C: [CH2]C=C + [CH](c1ccccc1)c1ccco1; 2.287
C-H: C=CC[C](c1ccccc1)c1ccco1 + [H]; 3.427
C-H: C=C[CH]C(c1ccccc1)c1ccco1 + [H]; 3.738
C-C: C=CC[CH]c1ccco1 + [c]1ccccc1; 3.765
C-C: C=CC[CH]c1ccccc1 + [c]1ccco1; 4.306
C-C: [CH]=C + [CH2]C(c1ccccc1)c1ccco1; 4.382
C-H: C=[C]CC(c1ccccc1)c1ccco1 + [H]; 4.680
C-H: [CH]=CCC(c1ccccc1)c1ccco1 + [H]; 4.836
C-H: C=CCC(c1c[c]ccc1)c1ccco1 + [H]; 4.876
C-H: C=CCC(c1[c]cccc1)c1ccco1 + [H]; 4.890
C-H: C=CCC(c1cc[c]cc1)c1ccco1 + [H]; 4.895
C-H: C=CCC(c1ccccc1)c1cc[c]o1 + [H]; 5.193
C-H: C=CCC(c1ccccc1)c1c[c]co1 + [H]; 5.193
C-H: C=CCC(c1ccccc1)c1[c]cco1 + [H]; 5.206

### OCc1nc(F)co1

C-O: [OH] + [CH2]c1nc(F)co1; 3.445
C-H: O[CH]c1nc(F)co1 + [H]; 3.496
O-H: [O]Cc1nc(F)co1 + [H]; 4.664
C-C: [CH2]O + Fc1co[c]n1; 4.719
C-H: OCc1nc(F)[c]o1 + [H]; 5.375
C-F: OCc1n[c]co1 + [F]; 5.605

### CC#CCC(=NO)OC(C)=O

N-O: CC#CCC(=[N])OC(C)=O + [OH]; 2.789
C-O: CC#CCC([O])=NO + C[C]=O; 2.839
C-H: CC#C[CH]C(=NO)OC(C)=O + [H]; 3.488
O-H: CC#CCC(=N[O])OC(C)=O + [H]; 3.805
C-C: [CH2]C#CC + CC(=O)O[C]=NO; 3.884
C-H: [CH2]C#CCC(=NO)OC(C)=O + [H]; 3.954
C-C: CC#CCC(=NO)O[C]=O + [CH3]; 4.094
C-O: CC#CC[C]=NO + CC([O])=O; 4.125
C-H: [CH2]C(=O)OC(CC#CC)=NO + [H]; 4.292
C-C: [C]#CC + [CH2]C(=NO)OC(C)=O; 4.796
C-C: [CH3] + [C]#CCC(=NO)OC(C)=O; 5.464